Tautomeric equilibria (computed, gas phase, 298.15 K, from a machine-learned potential, ±1.7 kJ/mol)

tautomer A: tautomer B, ΔH (A to B) (kJ/mol), ΔG (A to B) (kJ/mol)
CC(=O)CCOCCF: CC(O)=CCOCCF, 33, 39
CC(=O)CCOCCF: C=C(O)CCOCCF, 45, 51